Bond strengths (calculated, isolated molecules, 298.15 K, from a machine-learned potential, ±0.02 eV)

CN(C)c1cncc(C=O)c1

| bond | radicals formed | bond dissociation enthalpy (eV) |
| --- | --- | --- |
| C-N | [CH3] + C[N]c1cncc(C=O)c1 | 3.104 |
| C-H | [CH2]N(C)c1cncc(C=O)c1 + [H] | 3.934 |
| C-H | CN(C)c1cncc([C]=O)c1 + [H] | 3.959 |
| C-N | C[N]C + O=Cc1c[c]cnc1 | 4.169 |
| C-C | CN(C)c1c[c]cnc1 + [CH]=O | 4.295 |
| C-H | CN(C)c1[c]ncc(C=O)c1 + [H] | 4.532 |
| C-H | CN(C)c1cn[c]c(C=O)c1 + [H] | 4.701 |
| C-H | CN(C)c1[c]c(C=O)cnc1 + [H] | 4.889 |

CN(C)c1cncc(CN)c1

| bond | radicals formed | bond dissociation enthalpy (eV) |
| --- | --- | --- |
| C-N | [CH3] + C[N]c1cncc(CN)c1 | 3.032 |
| C-N | [CH2]c1cncc(N(C)C)c1 + [NH2] | 3.199 |
| C-H | CN(C)c1cncc([CH]N)c1 + [H] | 3.493 |
| C-H | [CH2]N(C)c1cncc(CN)c1 + [H] | 3.932 |
| C-N | C[N]C + NCc1c[c]cnc1 | 4.102 |
| C-C | CN(C)c1c[c]cnc1 + [CH2]N | 4.140 |
| N-H | CN(C)c1cncc(C[NH])c1 + [H] | 4.335 |
| C-H | CN(C)c1[c]ncc(CN)c1 + [H] | 4.525 |
| C-H | CN(C)c1cn[c]c(CN)c1 + [H] | 4.671 |
| C-H | CN(C)c1[c]c(CN)cnc1 + [H] | 4.814 |

CN(C)c1cncc(CO)c1

| bond | radicals formed | bond dissociation enthalpy (eV) |
| --- | --- | --- |
| C-N | [CH3] + C[N]c1cncc(CO)c1 | 3.055 |
| C-O | [CH2]c1cncc(N(C)C)c1 + [OH] | 3.548 |
| C-H | CN(C)c1cncc([CH]O)c1 + [H] | 3.616 |
| C-H | [CH2]N(C)c1cncc(CO)c1 + [H] | 3.929 |
| C-N | C[N]C + OCc1c[c]cnc1 | 4.121 |
| C-C | CN(C)c1c[c]cnc1 + [CH2]O | 4.305 |
| C-H | CN(C)c1[c]ncc(CO)c1 + [H] | 4.523 |
| O-H | CN(C)c1cncc(C[O])c1 + [H] | 4.556 |
| C-H | CN(C)c1cn[c]c(CO)c1 + [H] | 4.681 |
| C-H | CN(C)c1[c]c(CO)cnc1 + [H] | 4.840 |

CN(C)c1cncc(Cc2ccccc2)c1

| bond | radicals formed | bond dissociation enthalpy (eV) |
| --- | --- | --- |
| C-N | [CH3] + C[N]c1cncc(Cc2ccccc2)c1 | 3.037 |
| C-H | CN(C)c1cncc([CH]c2ccccc2)c1 + [H] | 3.607 |
| C-H | [CH2]N(C)c1cncc(Cc2ccccc2)c1 + [H] | 3.926 |
| C-C | CN(C)c1c[c]cnc1 + [CH2]c1ccccc1 | 3.947 |
| C-C | [CH2]c1cncc(N(C)C)c1 + [c]1ccccc1 | 3.957 |
| C-N | C[N]C + [c]1cncc(Cc2ccccc2)c1 | 4.115 |
| C-H | CN(C)c1[c]ncc(Cc2ccccc2)c1 + [H] | 4.526 |
| C-H | CN(C)c1cn[c]c(Cc2ccccc2)c1 + [H] | 4.671 |
| C-H | CN(C)c1[c]c(Cc2ccccc2)cnc1 + [H] | 4.822 |
| C-H | CN(C)c1cncc(Cc2c[c]ccc2)c1 + [H] | 4.876 |
| C-H | CN(C)c1cncc(Cc2[c]cccc2)c1 + [H] | 4.880 |
| C-H | CN(C)c1cncc(Cc2cc[c]cc2)c1 + [H] | 4.893 |

CN(C)c1cncc(N)c1

| bond | radicals formed | bond dissociation enthalpy (eV) |
| --- | --- | --- |
| C-N | [CH3] + C[N]c1cncc(N)c1 | 3.016 |
| C-H | [CH2]N(C)c1cncc(N)c1 + [H] | 3.903 |
| N-H | CN(C)c1cncc([NH])c1 + [H] | 3.929 |
| C-N | C[N]C + Nc1c[c]cnc1 | 4.093 |
| C-N | CN(C)c1c[c]cnc1 + [NH2] | 4.492 |
| C-H | CN(C)c1[c]ncc(N)c1 + [H] | 4.564 |
| C-H | CN(C)c1cn[c]c(N)c1 + [H] | 4.655 |
| C-H | CN(C)c1[c]c(N)cnc1 + [H] | 4.840 |

CN(C)c1cncc(O)c1

| bond | radicals formed | bond dissociation enthalpy (eV) |
| --- | --- | --- |
| C-N | [CH3] + C[N]c1cncc(O)c1 | 3.051 |
| O-H | CN(C)c1cncc([O])c1 + [H] | 3.777 |
| C-H | [CH2]N(C)c1cncc(O)c1 + [H] | 3.918 |
| C-N | C[N]C + Oc1c[c]cnc1 | 4.120 |
| C-H | CN(C)c1[c]ncc(O)c1 + [H] | 4.570 |
| C-H | CN(C)c1cn[c]c(O)c1 + [H] | 4.644 |
| C-O | CN(C)c1c[c]cnc1 + [OH] | 4.817 |
| C-H | CN(C)c1[c]c(O)cnc1 + [H] | 4.882 |